**Computed enthalpies of homolysis of C#CCCC(CC=O)C(=O)OC (gas phase, 298.15 K, machine-learned potential, ±0.02 eV)**

bond: radicals formed | enthalpy of homolysis (eV)
C-H: [C]#CCCC(CC=O)C(=O)OC + hydrogen atom ([H]) | 5.781
C-C: [C]#C + [CH2]CC(CC=O)C(=O)OC | 5.428
C-O: C#CCCC([C]=O)CC=O + methoxy radical (C[O]) | 4.400
C-H: C#CC[CH]C(CC=O)C(=O)OC + hydrogen atom ([H]) | 4.327
C-H: C#CCCC(CC=O)C(=O)O[CH2] + hydrogen atom ([H]) | 4.320
C-C: C#CCC[CH]CC=O + CO[C]=O | 4.047
C-H: C#CCCC([CH]C=O)C(=O)OC + hydrogen atom ([H]) | 4.007
C-H: C#CCC[C](CC=O)C(=O)OC + hydrogen atom ([H]) | 3.991
C-H: C#CCCC(C[C]=O)C(=O)OC + hydrogen atom ([H]) | 3.901
C-H: C#C[CH]CC(CC=O)C(=O)OC + hydrogen atom ([H]) | 3.878
C-O: C#CCCC(CC=O)C([O])=O + methyl radical ([CH3]) | 3.846
C-C: C#CC[CH2] + COC(=O)[CH]CC=O | 3.672
C-C: C#CCCC([CH2])C(=O)OC + formyl radical ([CH]=O) | 3.652
C-C: C#C[CH2] + [CH2]C(CC=O)C(=O)OC | 3.422
C-C: C#CCC[CH]C(=O)OC + [CH2]C=O | 3.333